Calculated bonds broken and formed (gas phase, 298.15 K, bond dissociation enthalpies in kJ/mol, machine-learned potential, ±2 kJ/mol):

O=Cc1ccncc1F + methane (C) -> Cc1cnccc1C=O + hydrogen fluoride (F); broken C-F in O=Cc1ccncc1F 527.5, C-H in methane (C) 438.0; formed C-C in Cc1cnccc1C=O 443.2, F-H in hydrogen fluoride (F) 570.3; ΔH 965.5 - 1013.5 = -48.0 kJ/mol

O=Cc1cnccc1S + hydrogen fluoride (F) -> Fc1cnccc1S + formaldehyde (C=O); broken C-C in O=Cc1cnccc1S 419.9, F-H in hydrogen fluoride (F) 570.3; formed C-F in Fc1cnccc1S 525.2, C-H in formaldehyde (C=O) 368.5; ΔH 990.2 - 893.7 = 96.5 kJ/mol

OCc1ccncc1F + hydrogen chloride (Cl) -> OCc1ccnc(Cl)c1F + hydrogen ([H][H]); broken C-H in OCc1ccncc1F 452.6, Cl-H in hydrogen chloride (Cl) 431.1; formed C-Cl in OCc1ccnc(Cl)c1F 384.0, H-H in hydrogen ([H][H]) 435.4; ΔH 883.7 - 819.4 = 64.3 kJ/mol

Oc1ccncc1Cl + bromine (BrBr) -> Oc1cc(Br)ncc1Cl + hydrogen bromide (Br); broken C-H in Oc1ccncc1Cl 453.5, Br-Br in bromine (BrBr) 192.5; formed C-Br in Oc1cc(Br)ncc1Cl 325.3, H-Br in hydrogen bromide (Br) 364.7; ΔH 646.0 - 690.0 = -44.0 kJ/mol

Oc1cnccc1Cl + ammonia (N) -> Nc1cnccc1Cl + water (O); broken C-O in Oc1cnccc1Cl 476.2, N-H in ammonia (N) 448.6; formed C-N in Nc1cnccc1Cl 448.6, O-H in water (O) 496.4; ΔH 924.8 - 945.0 = -20.2 kJ/mol